Electron affinities of radicals (calculated, gas phase, 298.15 K, from a machine-learned potential, ±2 kJ/mol)

radical: anion; electron affinity (kJ/mol)
CCSS[CH]C=O: CCSS[CH-]C=O; 235
CP(C)CC([O])(O)c1ccc(C(F)(F)F)cc1: CP(C)CC([O-])(O)c1ccc(C(F)(F)F)cc1; 311
CS[CH]C(=O)Nc1cccc(C(C)(C)C)c1: CS[CH-]C(=O)Nc1cccc(C(C)(C)C)c1; 203
CSCC(=O)[N]c1cccc(C(C)(C)C)c1: CSCC(=O)[N-]c1cccc(C(C)(C)C)c1; 270
O=CC1=CC=C(c2ccccc2)[N]1: O=Cc1ccc(-c2ccccc2)[n-]1; 285
C=CCS[CH]C(=O)O: C=CCS[CH-]C(=O)O; 194
C=CCSCC([O])=O: C=CCSCC(=O)[O-]; 339